Distorted molecules, computed positions (pm) and forces (nN, ±0.014). Atoms in the order of the SMILES, hydrogens last

COC(=O)/C=C\C(=O)OCN(C)C:

Energy above the relaxed shape: 215 zJ

C1: at (-102.5, -341.4, 149.2); force (0.346, 2.686, 10.308)
O2: at (22.5, -278.2, 192.7); force (-1.322, -1.747, -0.938)
C3: at (35.7, -153.3, 152.7); force (2.158, 0.391, -0.230)
O4: at (-41.8, -90.4, 86.8); force (-2.109, 0.422, -0.721)
C5: at (167.6, -102.5, 189.7); force (1.196, 4.954, -1.823)
C6: at (209.4, 23.4, 147.3); force (0.881, -2.751, 3.610)
C7: at (124.7, 126.6, 72.3); force (6.712, -8.075, -3.286)
O8: at (79.0, 221.6, 117.1); force (-3.981, 6.315, 3.565)
O9: at (143.3, 99.0, -59.6); force (-2.131, 1.440, 0.744)
C10: at (72.5, 200.0, -142.3); force (1.670, -1.589, -3.149)
N11: at (-58.7, 170.3, -181.8); force (-3.468, -1.020, 3.282)
C12: at (-161.2, 191.5, -71.9); force (1.207, -2.677, -2.019)
C13: at (-78.8, 39.0, -242.2); force (1.760, 0.822, -4.784)
H14: at (-119.3, -336.9, 52.9); force (-0.498, 0.011, -7.818)
H15: at (-97.6, -437.7, 195.4); force (-0.149, -0.970, -0.360)
H16: at (-181.5, -280.7, 200.6); force (0.581, -1.227, -0.877)
H17: at (232.1, -168.0, 242.7); force (0.790, -0.403, 0.670)
H18: at (313.9, 56.5, 186.1); force (-3.183, -0.622, -1.640)
H19: at (128.8, 193.6, -236.1); force (0.539, 0.470, 0.617)
H20: at (82.8, 296.0, -94.5); force (-0.317, 0.270, 0.097)
H21: at (-258.8, 190.3, -121.9); force (0.288, 0.414, 0.611)
H22: at (-132.8, 283.8, -31.2); force (-0.500, 2.143, 1.254)
H23: at (-158.0, 112.7, 7.4); force (0.037, 0.806, -1.079)
H24: at (1.0, 38.5, -329.8); force (-2.393, -0.922, 2.662)
H25: at (-179.3, 35.3, -295.2); force (1.784, 0.174, 1.405)
H26: at (-66.9, -48.8, -176.8); force (0.101, 0.684, -0.102)

Bond to hydrogen, length, relaxed length, force on H away from its neighbour:
C1–H14 97.9 108.7 7.780
C1–H15 106.9 108.4 0.711
C1–H16 112.1 108.7 -1.476
C5–H17 106.1 108.0 1.064
C6–H18 116.3 108.3 -3.585
C10–H19 109.6 108.6 -0.279
C10–H20 107.7 108.6 0.253
C12–H21 109.7 109.0 -0.539
C12–H22 104.8 108.6 2.239
C12–H23 111.8 109.3 -1.332
C13–H24 118.5 109.0 -3.575
C13–H25 113.7 108.9 -2.238
C13–H26 110.1 109.5 -0.595

C#CC[C@@H](CO)CC1CC1:

Energy above the relaxed shape: 205 zJ

C1: at (189.0, -120.6, -366.2); force (-0.020, 1.316, 13.304)
C2: at (190.5, -109.5, -237.4); force (-1.124, -0.714, -9.003)
C3: at (171.7, -82.9, -90.7); force (-0.514, 1.697, -3.048)
C4: at (52.0, 17.6, -61.0); force (1.301, -2.822, 0.660)
C5: at (-80.3, -36.0, -113.7); force (4.378, -1.700, -5.347)
O6: at (-115.2, -160.2, -60.0); force (1.758, -4.457, -2.317)
C7: at (46.3, 27.0, 93.3); force (-1.198, 3.304, -2.330)
C8: at (-55.5, 128.0, 143.2); force (1.887, 2.377, -1.391)
C9: at (-99.6, 118.6, 288.8); force (2.258, -3.609, -1.770)
C10: at (-190.7, 81.0, 176.1); force (-2.465, -1.745, -0.644)
H11: at (194.1, -146.7, -465.0); force (0.240, -0.548, -2.844)
H12: at (265.7, -36.5, -62.4); force (0.043, -0.072, 0.962)
H13: at (157.5, -177.3, -40.3); force (-0.006, -0.251, 0.504)
H14: at (74.4, 112.1, -112.2); force (-0.123, -0.098, 0.628)
H15: at (-152.2, 26.6, -78.2); force (-3.543, 3.201, 0.369)
H16: at (-69.0, -39.9, -233.5); force (-1.197, 0.314, 4.103)
H17: at (-72.1, -232.8, -117.6); force (-1.746, 2.952, 2.480)
H18: at (143.4, 57.2, 122.1); force (1.788, 0.351, 1.217)
H19: at (21.9, -66.3, 135.0); force (-0.216, -2.226, 0.697)
H20: at (-42.7, 233.2, 97.4); force (-0.558, -2.775, 1.419)
H21: at (-45.1, 41.0, 347.2); force (-1.304, 1.036, -0.755)
H22: at (-110.8, 210.0, 333.6); force (-0.855, 2.945, 1.983)
H23: at (-216.3, -25.3, 154.9); force (0.839, 1.245, 0.671)
H24: at (-276.4, 143.1, 151.8); force (0.379, 0.281, 0.451)

Bond to hydrogen, length, relaxed length, force on H away from its neighbour:
C1–H11 102.3 106.3 2.898
C3–H12 108.6 109.2 0.257
C3–H13 107.9 109.2 0.456
C4–H14 109.8 109.5 -0.402
C5–H15 101.7 108.7 4.603
C5–H16 120.4 109.1 -4.205
O6–H17 102.2 95.8 -4.231
C7–H18 105.7 109.3 2.075
C7–H19 105.1 109.4 2.303
C8–H20 115.4 108.3 -3.153
C9–H21 111.4 108.1 -1.756
C9–H22 102.4 107.9 3.590
C10–H23 111.4 108.0 -1.509
C10–H24 108.6 107.9 -0.239

O=C(O)CC(=O)CCl:

Energy above the relaxed shape: 189 zJ

O1: at (84.3, 160.4, -35.4); force (0.026, 0.024, 0.014)
C2: at (124.4, 47.0, -38.2); force (-0.024, -0.248, 0.056)
O3: at (232.2, 8.7, -108.4); force (0.098, 0.119, -0.091)
C4: at (64.3, -68.5, 37.3); force (0.772, -0.007, -1.140)
C5: at (-70.7, -35.3, 96.6); force (5.400, 3.760, -27.395)
O6: at (-91.1, -49.5, 199.9); force (-5.889, -4.084, 29.912)
C7: at (-179.3, 20.9, 6.7); force (-0.335, 0.434, -1.255)
Cl8: at (-174.0, -46.2, -158.1); force (-0.077, 0.021, -0.108)
H9: at (266.6, 88.0, -151.5); force (0.002, -0.022, -0.006)
H10: at (55.9, -153.7, -30.2); force (0.093, 0.022, -0.018)
H11: at (131.3, -96.1, 118.5); force (-0.024, 0.019, 0.023)
H12: at (-165.2, 128.3, -1.6); force (-0.050, 0.000, -0.017)
H13: at (-275.9, -1.9, 50.2); force (0.007, -0.034, 0.025)

Bond to hydrogen, length, relaxed length, force on H away from its neighbour:
O3–H9 96.6 96.6 -0.015
C4–H10 109.0 109.0 -0.013
C4–H11 108.8 108.8 -0.002
C7–H12 108.6 108.6 -0.005
C7–H13 108.4 108.4 0.011